# Computed bond lengths and angles (isolated molecules, atoms numbered as in the SMILES, hydrogens last)

## CS[C@H]1CCC(=O)[C@H](CN)C1

bond: length (Å)
C1-S2: 1.800
S2-C3: 1.812
C3-C4: 1.525
C4-C5: 1.535
C5-C6: 1.507
C6=O7: 1.211
C6-C8: 1.518
C8-C9: 1.528
C9-N10: 1.458
C8-C11: 1.536
C11-C3: 1.529

angle: value (degrees)
C1-S2-C3: 100.2
S2-C3-C4: 113.0
S2-C3-C11: 107.1
C4-C3-C11: 110.8
C3-C4-C5: 111.1
C4-C5-C6: 109.3
C5-C6-O7: 123.0
C5-C6-C8: 115.0
O7-C6-C8: 121.9
C6-C8-C9: 110.8
C6-C8-C11: 109.9
C9-C8-C11: 111.7
C8-C9-N10: 109.9
C8-C11-C3: 112.6

## CS[C@H]1CCC(=O)[C@@H](CN)C1

bond: length (Å)
C1-S2: 1.800
S2-C3: 1.812
C3-C4: 1.525
C4-C5: 1.533
C5-C6: 1.510
C6=O7: 1.213
C6-C8: 1.516
C8-C9: 1.518
C9-N10: 1.460
C8-C11: 1.536
C11-C3: 1.524

angle: value (degrees)
C1-S2-C3: 100.1
S2-C3-C4: 108.0
S2-C3-C11: 112.8
C4-C3-C11: 110.4
C3-C4-C5: 111.0
C4-C5-C6: 110.8
C5-C6-O7: 122.3
C5-C6-C8: 114.9
O7-C6-C8: 122.8
C6-C8-C9: 112.4
C6-C8-C11: 108.3
C9-C8-C11: 112.1
C8-C9-N10: 110.7
C8-C11-C3: 111.8

## C#C[C@H]1CC[C@H]([Si](C)(C)C)C1

bond: length (Å)
C1#C2: 1.206
C2-C3: 1.464
C3-C4: 1.535
C4-C5: 1.539
C5-C6: 1.557
C6-Si7: 1.875
Si7-C8: 1.872
Si7-C9: 1.870
Si7-C10: 1.869
C6-C11: 1.541
C11-C3: 1.537

angle: value (degrees)
C1-C2-C3: 178.4
C2-C3-C4: 111.3
C2-C3-C11: 111.0
C4-C3-C11: 101.6
C3-C4-C5: 104.6
C4-C5-C6: 106.0
C5-C6-Si7: 114.3
C5-C6-C11: 105.0
Si7-C6-C11: 114.2
C6-Si7-C8: 109.5
C6-Si7-C9: 109.5
C6-Si7-C10: 109.3
C8-Si7-C9: 109.3
C8-Si7-C10: 109.3